Enthalpies of homolysis of CCCC(=O)COOC (computed, isolated molecules, 298.15 K, some bonds left out, from a machine-learned potential, ±2 kJ/mol):

bond,radicals formed,enthalpy of homolysis (kJ/mol)
C-H,[CH2]CCC(=O)COOC + [H],424.5
C-H,C[CH]CC(=O)COOC + [H],413.4
C-H,CC[CH]C(=O)COOC + [H],382.5
C-C,[CH3] + [CH2]CC(=O)COOC,374.2
C-C,[CH2]CC + COOC[C]=O,353.7
C-C,[CH2]C + [CH2]C(=O)COOC,347.3
C-O,CCCC(=O)CO[O] + [CH3],287.3
C-O,[CH2]C(=O)CCC + CO[O],259.3
O-O,CCCC(=O)C[O] + C[O],159.0